Proton affinities (computed, isolated molecules, 298.15 K, ±0.5 kcal/mol)

**O=C(CO)CCCO**

ion formed,atom,proton affinity (kcal/mol)
OCCCC(=[OH+])CO,O,207.4
O=C(C[OH2+])CCCO,O,199.4

**CC(=O)OCC=CCN**

ion formed,atom,proton affinity (kcal/mol)
CC(=O)OCC=CC[NH3+],N,231.8

**NCC(Br)CO**

ion formed,atom,proton affinity (kcal/mol)
[NH3+]CC(Br)CO,N,223.1

**Clc1ccn[nH]1**

ion formed,atom,proton affinity (kcal/mol)
Clc1cc[nH+][nH]1,N,209.4

**OCC1CCN(CO)C1**

ion formed,atom,proton affinity (kcal/mol)
OCC1CC[NH+](CO)C1,N,234.5

**CP(C)c1cnn[nH]1**

ion formed,atom,proton affinity (kcal/mol)
CP(C)c1c[nH+]n[nH]1,N,219.4
C[PH+](C)c1cnn[nH]1,P,213.0
CP(C)c1cn[nH+][nH]1,N,207.9

**C#CCC=CC(=O)CC**

ion formed,atom,proton affinity (kcal/mol)
C#CCC=CC(=[OH+])CC,O,204.9

**CN(C)CC(C)(C)O**

ion formed,atom,proton affinity (kcal/mol)
C[NH+](C)CC(C)(C)O,N,233.3